Electron affinities of radicals, computed (isolated molecules, 298.15 K, ±0.5 kcal/mol)

radical	anion	electron affinity (kcal/mol)
[CH2]C(=O)NCC#CCS(C)(=O)=O	[CH2-]C(=O)NCC#CCS(C)(=O)=O	50.4
CC(=O)NCC#C[CH]S(C)(=O)=O	CC(=O)NCC#C[CH-]S(C)(=O)=O	60.9
[CH2]S(=O)(=O)CC#CCNC(C)=O	[CH2-]S(=O)(=O)CC#CCNC(C)=O	62.1
CC(=O)[N]CC#CCS(C)(=O)=O	CC(=O)[N-]CC#CCS(C)(=O)=O	76.3